Geometry of CC[C@H](NC(=O)c1ccccc1)C1CC1, C13H17NO, computed (isolated molecules, Å, at the energy minimum)

Rotational constants (GHz): 1.278, 0.285, 0.263

32
CC[C@H](NC(=O)c1ccccc1)C1CC1
H -3.935 -1.075 1.256
H -3.150 -0.261 2.607
C 2.950 1.919 0.188
C 4.040 2.357 -0.552
O 0.518 1.376 1.527
H 4.911 2.750 -0.045
H -4.338 0.597 1.634
C -3.525 -0.125 1.592
H 2.852 1.769 -3.670
H 0.916 0.992 -2.364
C -1.220 -0.579 0.619
C 4.010 2.298 -1.942
H -1.937 -2.863 1.987
H -2.688 -3.745 0.583
N -0.140 0.022 -0.158
H -2.064 -1.878 -0.933
C 1.798 1.349 -1.851
C -1.555 -1.918 0.023
C 2.886 1.799 -2.590
H -0.847 -0.723 1.638
H 0.277 -2.866 0.828
H 4.856 2.646 -2.517
C -2.417 0.366 0.671
H -2.057 1.338 1.008
C 0.688 0.944 0.397
H -2.797 0.495 -0.346
H 2.944 1.971 1.267
H 0.183 -0.476 -0.969
H -0.454 -3.761 -0.581
C -0.600 -3.063 0.228
C -1.931 -3.057 0.925
C 1.828 1.401 -0.457